Computed deprotonation enthalpies (isolated molecules, 298.15 K, ±0.5 kcal/mol)

CSc1nc(N)cs1

ion formed,atom,deprotonation enthalpy (kcal/mol)
CSc1nc([NH-])cs1,N,364.9

CSc1nc(NC(C)=O)cs1

ion formed,atom,deprotonation enthalpy (kcal/mol)
CSc1nc([N-]C(C)=O)cs1,N,346.1
[CH2-]C(=O)Nc1csc(SC)n1,C,366.2